**Calculated conformers (gas phase, atoms numbered as in the SMILES, hydrogens last, machine-learned potential, ±0.1 kcal/mol)**

**CC(=O)Oc1cccc2cc(Br)[nH]c12**

conformer,shape,relative energy (kcal/mol)
1,C1-C2-O4-C5 179°; C2-O4-C5-C6 -178°; hydrogen bond N13-H···O3 1.86 Å,0.00
2,C1-C2-O4-C5 -180°; C2-O4-C5-C6 -53°,0.11
3,C1-C2-O4-C5 4°; C2-O4-C5-C6 -93°,2.64

**CC(=O)Oc1cccc2cc(C(C)=O)[nH]c12**

conformer,shape,relative energy (kcal/mol)
1,C1-C2-O4-C5 177°; C2-O4-C5-C6 -132°; C10-C11-C12-C13 -2°,0.00
2,C1-C2-O4-C5 -179°; C2-O4-C5-C6 52°; C10-C11-C12-C13 0°,0.55
3,C1-C2-O4-C5 -180°; C2-O4-C5-C6 180°; C10-C11-C12-C13 0°; hydrogen bond N15-H···O3 1.89 Å,2.00
4,C1-C2-O4-C5 1°; C2-O4-C5-C6 -92°; C10-C11-C12-C13 0°,3.68
5,C1-C2-O4-C5 180°; C2-O4-C5-C6 -180°; C10-C11-C12-C13 -180°; hydrogen bond N15-H···O3 1.85 Å,4.23

**CC(=O)Oc1cccc2cc(C(C)C)[nH]c12**

conformer,shape,relative energy (kcal/mol)
1,C1-C2-O4-C5 176°; C2-O4-C5-C6 -139°; C10-C11-C12-C13 116°; hydrogen bond N15-H···O3 2.08 Å,0.00
2,C1-C2-O4-C5 178°; C2-O4-C5-C6 -138°; C10-C11-C12-C13 -120°; hydrogen bond N15-H···O3 2.09 Å,0.21
3,C1-C2-O4-C5 -177°; C2-O4-C5-C6 140°; C10-C11-C12-C13 -123°; hydrogen bond N15-H···O3 2.06 Å,0.51
4,C1-C2-O4-C5 180°; C2-O4-C5-C6 54°; C10-C11-C12-C13 -118°,2.00

**CC(=O)Oc1cccc2cc(C(N)=O)[nH]c12**

conformer,shape,relative energy (kcal/mol)
1,C1-C2-O4-C5 180°; C2-O4-C5-C6 53°; C10-C11-C12-N13 -1°; C11-C12-N13-H24 -8°,0.00
2,C1-C2-O4-C5 -180°; C2-O4-C5-C6 180°; C10-C11-C12-N13 -1°; C11-C12-N13-H24 -180°; hydrogen bond N15-H···O3 1.90 Å,1.61
3,C1-C2-O4-C5 175°; C2-O4-C5-C6 -141°; C10-C11-C12-N13 158°; C11-C12-N13-H24 -171°; hydrogen bond N15-H···O3 2.09 Å,2.98
4,C1-C2-O4-C5 -1°; C2-O4-C5-C6 -91°; C10-C11-C12-N13 0°; C11-C12-N13-H24 -10°,3.09
5,C1-C2-O4-C5 -179°; C2-O4-C5-C6 55°; C10-C11-C12-N13 -160°; C11-C12-N13-H24 31°,4.24

**CC(=O)Oc1cccc2cc(CO)[nH]c12**

conformer,shape,relative energy (kcal/mol)
1,C1-C2-O4-C5 -176°; C2-O4-C5-C6 137°; C10-C11-C12-O13 125°; C11-C12-O13-H25 -54°; hydrogen bond N14-H···O3 2.15 Å,0.00
2,C1-C2-O4-C5 179°; C2-O4-C5-C6 -53°; C10-C11-C12-O13 130°; C11-C12-O13-H25 -59°,0.91
3,C1-C2-O4-C5 179°; C2-O4-C5-C6 -79°; C10-C11-C12-O13 -128°; C11-C12-O13-H25 59°,0.92
4,C1-C2-O4-C5 179°; C2-O4-C5-C6 -138°; C10-C11-C12-O13 20°; C11-C12-O13-H25 52°; hydrogen bond N14-H···O3 2.08 Å,1.17
5,C1-C2-O4-C5 179°; C2-O4-C5-C6 -54°; C10-C11-C12-O13 179°; C11-C12-O13-H25 178°,2.58

**CC(=O)Oc1cccc2cc(Cl)[nH]c12**

conformer,shape,relative energy (kcal/mol)
1,C1-C2-O4-C5 174°; C2-O4-C5-C6 -138°; hydrogen bond N13-H···O3 2.07 Å,0.00
2,C1-C2-O4-C5 180°; C2-O4-C5-C6 -52°,1.60
3,C1-C2-O4-C5 -2°; C2-O4-C5-C6 90°,4.13